## Computed isomers of C11H14BrN5O4S (isolated molecules, 298.15 K, machine-learned potential, ±1.3 kJ/mol)

isomer	ΔH relative to the lowest isomer listed (kJ/mol)
O=C(NCS(=O)(=O)[C@@H]1C[C@@H]1Br)Nc1nncc2c1CNCO2	7.4
O=C(NCS(=O)(=O)[C@@H]1C[C@H]1Br)Nc1nncc2c1CNCO2	0.0